# Calculated effects of one substituent (isolated molecules, 298.15 K, machine-learned potential, ±0.5 kcal/mol)

## Bond dissociation enthalpy

| substituent | molecule | product | bond dissociation enthalpy (kcal/mol) |
| --- | --- | --- | --- |
| amino | CC(=O)NCC(N)CO | [CH2]C(N)CNC(C)=O + [OH] | 97.1 |
| isopropyl | CC(=O)NCC(CO)C(C)C | [CH2]C(CNC(C)=O)C(C)C + [OH] | 97.9 |
| difluoromethyl | CC(=O)NCC(CO)C(F)F | [CH2]C(CNC(C)=O)C(F)F + [OH] | 98.5 |
| nitro | CC(=O)NCC(CO)[N+](=O)[O-] | [CH2]C(CNC(C)=O)[N+](=O)[O-] + [OH] | 98.8 |
| methyl | CC(=O)NCC(C)CO | [CH2]C(C)CNC(C)=O + [OH] | 98.9 |

| substituent | molecule | product | bond dissociation enthalpy (kcal/mol) |
| --- | --- | --- | --- |
| H | CC(=O)NCc1ccc(C(F)(F)F)cc1 | C[C]=O + [NH]Cc1ccc(C(F)(F)F)cc1 | 96.5 |
| propargyl | C#CCCC(=O)NCc1ccc(C(F)(F)F)cc1 | C#CCC[C]=O + [NH]Cc1ccc(C(F)(F)F)cc1 | 98.1 |
| hydroxy | O=C(CO)NCc1ccc(C(F)(F)F)cc1 | O=[C]CO + [NH]Cc1ccc(C(F)(F)F)cc1 | 98.9 |
| methoxymethyl | COCCC(=O)NCc1ccc(C(F)(F)F)cc1 | COCC[C]=O + [NH]Cc1ccc(C(F)(F)F)cc1 | 99.4 |
| carbamoyl | NC(=O)CC(=O)NCc1ccc(C(F)(F)F)cc1 | NC(=O)C[C]=O + [NH]Cc1ccc(C(F)(F)F)cc1 | 99.9 |

## Deprotonation enthalpy

| substituent | molecule | product | deprotonation enthalpy (kcal/mol) |
| --- | --- | --- | --- |
| acetamido | C=CCOC(=O)C(N)NC(C)=O | C=CCOC(=O)[C-](N)NC(C)=O | 358.5 |
| cyclopropyl | C=CCOC(=O)C(N)C1CC1 | C=CCOC(=O)[C-](N)C1CC1 | 368.1 |
| ethyl | C=CCOC(=O)C(N)CC | C=CCOC(=O)[C-](N)CC | 369.7 |
| tert-butyl | C=CCOC(=O)C(N)C(C)(C)C | C=CCOC(=O)[C-](N)C(C)(C)C | 370.3 |
| fluoro | C=CCOC(=O)C(N)F | C=CCOC(=O)[C-](N)F | 373.7 |